**Torsional profiles, calculated (gas phase, the rest relaxed at each angle, atoms numbered as in the SMILES, hydrogens last, from a machine-learned potential, ±0.4 kJ/mol)**

CC#C[P@@H]CSC

C3-P4-C5-S6 angle (degrees)  relative energy (kJ/mol)
0                            13.0
30                           3.2
60                           0.0
90                           5.9
120                          8.4
150                          4.4
180                          3.8
210                          8.9
240                          10.6
270                          5.6
300                          6.3
330                          13.3

Fc1ccc(-c2cccc(C[SiH3])c2)cc1

C9-C10-C11-Si12 angle (degrees)  relative energy (kJ/mol)
0                                10.3
30                               8.2
60                               2.7
90                               0.0
120                              2.2
150                              7.4
180                              9.6
210                              7.4
240                              2.2
270                              0.0
300                              2.7
330                              8.2

FCC1=CC1

F1-C2-C3-C4 angle (degrees)  relative energy (kJ/mol)
0                            0.0
30                           3.1
60                           10.6
90                           7.6
120                          4.0
150                          3.7
180                          6.5
210                          3.7
240                          4.0
270                          7.6
300                          10.6
330                          3.1